Bonds broken and formed (computed, isolated molecules, 298.15 K, bond dissociation enthalpies in kJ/mol, ±3 kJ/mol)

C#CC1CCC(C(=O)O)C(NC(C)=O)C1 + ClCl → C#CCl + CC(=O)NC1CC(Cl)CCC1C(=O)O: ΔH -52 kJ/mol
  broken: C-C in C#CC1CCC(C(=O)O)C(NC(C)=O)C1 519, Cl-Cl in ClCl 242
  formed: C-Cl in C#CCl 459, C-Cl in CC(=O)NC1CC(Cl)CCC1C(=O)O 354

C=CC1CC(N(C)C)CCC1C(C)=O + S → C=CS + CC(=O)C1CCC(N(C)C)CC1: ΔH 24 kJ/mol
  broken: C-C in C=CC1CC(N(C)C)CCC1C(C)=O 418, S-H in S 380
  formed: C-S in C=CS 361, C-H in CC(=O)C1CCC(N(C)C)CC1 413